Relaxed molecules: calculated positions (nm); atoms in the order of the SMILES, hydrogens last

**C[S@](=O)[C@@H]1C(=O)NC(=O)[C@H]1B(O)O**

21
C[S@](=O)[C@@H]1C(=O)NC(=O)[C@H]1B(O)O
C -0.0708 0.1603 -0.2472
S -0.0196 0.1788 -0.0770
O 0.1269 0.2061 -0.0789
C -0.0303 0.0040 -0.0300
C -0.1730 -0.0466 -0.0131
O -0.2654 -0.0331 -0.0893
N -0.1763 -0.1155 0.1062
C -0.0574 -0.1122 0.1775
O -0.0371 -0.1739 0.2793
C 0.0376 -0.0198 0.1055
B 0.1909 -0.0684 0.1015
O 0.2768 -0.0114 0.0147
O 0.2348 -0.1657 0.1845
H -0.1710 0.1179 -0.2487
H 0.0010 0.0958 -0.2975
H -0.0695 0.2597 -0.2912
H 0.0175 -0.0524 -0.1105
H -0.2575 -0.1667 0.1373
H 0.0372 0.0733 0.1638
H 0.2396 0.0658 -0.0307
H 0.1654 -0.1962 0.2439

**Br[C@H]1COCO1**

11
Br[C@H]1COCO1
Br -0.0442 0.1590 -0.1861
C -0.0798 0.0613 -0.0173
C -0.0533 -0.0891 -0.0362
O 0.0561 -0.1153 0.0506
C 0.1147 0.0093 0.0756
O 0.0067 0.1007 0.0826
H -0.1810 0.0893 0.0084
H -0.0283 -0.1127 -0.1394
H -0.1381 -0.1490 -0.0036
H 0.1818 0.0388 -0.0058
H 0.1654 0.0076 0.1714